Calculated conformers (gas phase, atoms numbered as in the SMILES, hydrogens last, from a machine-learned potential, ±0.4 kJ/mol)

C=C[C@]1(N(C)C(=O)c2ccccc2)SC[C@](C)(/C=N\O)S1

conformer: shape | ΔE (kJ/mol)
- 1: C1-C2-C3-N4 -142°; C2-C3-N4-C5 -158°; C3-N4-C6-O7 8°; N4-C6-C8-C9 -151°; C15-C16-C18-N19 56° | 0.0
- 2: C1-C2-C3-N4 96°; C2-C3-N4-C5 -163°; C3-N4-C6-O7 9°; N4-C6-C8-C9 -150°; C15-C16-C18-N19 56° | 6.5
- 3: C1-C2-C3-N4 -116°; C2-C3-N4-C5 -81°; C3-N4-C6-O7 -1°; N4-C6-C8-C9 -43°; C15-C16-C18-N19 61° | 7.9
- 4: C1-C2-C3-N4 -81°; C2-C3-N4-C5 168°; C3-N4-C6-O7 -8°; N4-C6-C8-C9 -33°; C15-C16-C18-N19 61° | 8.8

C=C[C@]1(N(C)C(=O)c2ccccc2)SC[C@@](C)(/C=N/O)S1

- 1: C1-C2-C3-N4 -141°; C2-C3-N4-C5 -158°; C3-N4-C6-O7 8°; N4-C6-C8-C9 33°; C15-C16-C18-N19 -16° | 0.0
- 2: C1-C2-C3-N4 -129°; C2-C3-N4-C5 -155°; C3-N4-C6-O7 9°; N4-C6-C8-C9 -151°; C15-C16-C18-N19 -128° | 3.3
- 3: C1-C2-C3-N4 -124°; C2-C3-N4-C5 45°; C3-N4-C6-O7 -6°; N4-C6-C8-C9 -41°; C15-C16-C18-N19 -130° | 3.8
- 4: C1-C2-C3-N4 3°; C2-C3-N4-C5 -84°; C3-N4-C6-O7 -8°; N4-C6-C8-C9 142°; C15-C16-C18-N19 -133° | 4.9
- 5: C1-C2-C3-N4 125°; C2-C3-N4-C5 156°; C3-N4-C6-O7 -11°; N4-C6-C8-C9 152°; C15-C16-C18-N19 -132° | 7.5

C=C[C@]1(N(C)C(=O)c2ccccc2)SC[C@@](C)(/C=N\O)S1

- 1: C1-C2-C3-N4 -142°; C2-C3-N4-C5 -159°; C3-N4-C6-O7 7°; N4-C6-C8-C9 -150°; C15-C16-C18-N19 177° | 0.0
- 2: C1-C2-C3-N4 122°; C2-C3-N4-C5 152°; C3-N4-C6-O7 -10°; N4-C6-C8-C9 150°; C15-C16-C18-N19 177° | 6.0
- 3: C1-C2-C3-N4 -134°; C2-C3-N4-C5 -82°; C3-N4-C6-O7 -1°; N4-C6-C8-C9 -44°; C15-C16-C18-N19 -60° | 7.4
- 4: C1-C2-C3-N4 -123°; C2-C3-N4-C5 45°; C3-N4-C6-O7 -6°; N4-C6-C8-C9 145°; C15-C16-C18-N19 -59° | 9.7
- 5: C1-C2-C3-N4 -174°; C2-C3-N4-C5 -83°; C3-N4-C6-O7 -6°; N4-C6-C8-C9 149°; C15-C16-C18-N19 -55° | 11.5

C=C[C@]1(N(C)CC#Cn2nnc(C)n2)COCCC[C@]1(C)OC

- 1: C1-C2-C3-N4 28°; C2-C3-N4-C5 -155°; C3-N4-C6-C7 -145°; C19-C20-O22-C23 78° | 0.0
- 2: C1-C2-C3-N4 30°; C2-C3-N4-C5 63°; C3-N4-C6-C7 136°; C19-C20-O22-C23 78° | 2.0
- 3: C1-C2-C3-N4 107°; C2-C3-N4-C5 -152°; C3-N4-C6-C7 -68°; C19-C20-O22-C23 169° | 12.7
- 4: C1-C2-C3-N4 125°; C2-C3-N4-C5 -57°; C3-N4-C6-C7 -156°; C19-C20-O22-C23 57° | 13.2
- 5: C1-C2-C3-N4 104°; C2-C3-N4-C5 -147°; C3-N4-C6-C7 -72°; C19-C20-O22-C23 78° | 15.5

C=C[C@]1(N(C)C[N+](=O)[O-])CCSC1

- 1: C1-C2-C3-N4 115°; C2-C3-N4-C5 -51°; C3-N4-C6-N7 -73°; N4-C6-N7-O8 96° | 0.0
- 2: C1-C2-C3-N4 -131°; C2-C3-N4-C5 68°; C3-N4-C6-N7 -70°; N4-C6-N7-O8 -68° | 2.3
- 3: C1-C2-C3-N4 -108°; C2-C3-N4-C5 -50°; C3-N4-C6-N7 -66°; N4-C6-N7-O8 -67° | 3.5
- 4: C1-C2-C3-N4 -107°; C2-C3-N4-C5 59°; C3-N4-C6-N7 68°; N4-C6-N7-O8 -107° | 6.5

C=C[C@]1(N(C)c2ccccc2B(O)O)C[C@](F)(Br)N[C@H]1C(F)(F)F

- 1: C1-C2-C3-N4 -145°; C2-C3-N4-C5 -62°; C3-N4-C6-C7 -27°; C10-C11-B12-O13 -15°; C11-B12-O13-H35 177° | 0.0
- 2: C1-C2-C3-N4 4°; C2-C3-N4-C5 -75°; C3-N4-C6-C7 -17°; C10-C11-B12-O13 136°; C11-B12-O13-H35 3° | 13.7
- 3: C1-C2-C3-N4 147°; C2-C3-N4-C5 -171°; C3-N4-C6-C7 -56°; C10-C11-B12-O13 -104°; C11-B12-O13-H35 -176° | 22.4
- 4: C1-C2-C3-N4 -149°; C2-C3-N4-C5 -74°; C3-N4-C6-C7 -20°; C10-C11-B12-O13 156°; C11-B12-O13-H35 -175° | 33.9
- 5: C1-C2-C3-N4 -136°; C2-C3-N4-C5 45°; C3-N4-C6-C7 -117°; C10-C11-B12-O13 -135°; C11-B12-O13-H35 175° | 36.6